**Bonds broken and formed (computed, gas phase, 298.15 K, bond dissociation enthalpies in kJ/mol, from a machine-learned potential, ±1.9 kJ/mol)**

Cc1ccc(O)[nH]1 + Cl → Cc1[nH]c(O)cc1Cl + [H][H]: ΔH 66.3 kJ/mol
  broken: C-H in Cc1ccc(O)[nH]1 498.6, Cl-H in Cl 431.1
  formed: C-Cl in Cc1[nH]c(O)cc1Cl 428.0, H-H in [H][H] 435.4

FC(F)(F)c1ccc(-c2ccccc2)[nH]1 + CCl → C + FC(F)(F)c1ccc(-c2ccc(Cl)cc2)[nH]1: ΔH -22.3 kJ/mol
  broken: H-C in FC(F)(F)c1ccc(-c2ccccc2)[nH]1 471.8, C-Cl in CCl 349.7
  formed: H-C in C 438.0, C-Cl in FC(F)(F)c1ccc(-c2ccc(Cl)cc2)[nH]1 405.8

Fc1ccc(S)[nH]1 + N → NS + Fc1ccc[nH]1: ΔH 68.6 kJ/mol
  broken: S-C in Fc1ccc(S)[nH]1 402.2, N-H in N 448.6
  formed: S-N in NS 278.6, C-H in Fc1ccc[nH]1 503.6